**Calculated bonds broken and formed (gas phase, 298.15 K, bond dissociation enthalpies in kJ/mol, ±2 kJ/mol)**

CN(CCl)C(=O)CC1CC1 + CCl (chloromethane) -> CCC(=O)N(C)CCl + ClC1CC1 (chlorocyclopropane)
Broken: C-C in CN(CCl)C(=O)CC1CC1 398.3, C-Cl in CCl (chloromethane) 349.7
Formed: C-C in CCC(=O)N(C)CCl 364.5, C-Cl in ClC1CC1 (chlorocyclopropane) 383.8
ΔH = 748.0 - 748.3 = -0.3 kJ/mol